A relaxed molecule, calculated positions (Å). Atoms in no particular order

{"atoms": ["C", "H", "H", "H", "H", "O", "C", "H", "H", "H", "C", "H", "C", "H", "C", "C", "C", "C", "H", "C", "H", "H", "H", "C", "O", "H", "H", "H", "C", "C", "O"],
 "positions": [[-1.764, -1.288, 1.036], [-2.913, -2.064, -1.291], [0.976, 1.91, -0.199], [3.9, -0.032, 0.435], [0.591, -2.032, -3.751], [-0.516, 1.142, 1.857], [-1.249, -2.083, -2.642], [-3.211, 0.164, 0.315], [0.87, -0.994, 0.399], [-2.984, 0.162, 2.069], [-1.848, -1.899, -1.402], [1.944, -1.349, -1.799], [0.275, -1.307, -0.451], [2.88, 0.653, -0.852], [-1.535, 1.239, 0.981], [-2.473, 0.068, 1.108], [0.879, -1.497, -1.691], [0.411, 2.236, 1.846], [-1.847, -2.387, -3.49], [1.453, 2.08, 0.771], [3.957, 1.711, 0.086], [2.032, 3.011, 0.708], [-0.131, 3.168, 1.703], [0.12, -1.883, -2.789], [-1.674, 2.162, 0.221], [-1.031, -1.354, 1.838], [-2.508, -2.067, 1.206], [0.883, 2.216, 2.824], [-1.095, -1.512, -0.293], [3.309, 0.83, 0.14], [2.298, 1.002, 1.106]]}

Bonds of each atom but hydrogen, with their lengths:
C1: C16 1.532, H26 1.089, H27 1.091, C29 1.505
O6: C15 1.347, C18 1.434
C7: C11 1.389, H19 1.081, C24 1.391
C11: H2 1.083, C7 1.389, C29 1.395
C13: H9 1.084, C17 1.392, C29 1.394
C15: O6 1.347, C16 1.506, O25 1.204
C16: C1 1.532, H8 1.088, H10 1.092, C15 1.506
C17: H12 1.081, C13 1.392, C24 1.389
C18: O6 1.434, C20 1.505, H23 1.088, H28 1.086
C20: H3 1.094, C18 1.505, H22 1.098, O31 1.410
C24: H5 1.081, C7 1.391, C17 1.389
O25: C15 1.204
C29: C1 1.505, C11 1.395, C13 1.394
C30: H4 1.086, H14 1.095, H21 1.095, O31 1.409
O31: C20 1.410, C30 1.409

Double bond: C15=O25
Aromatic bonds: C7:C11, C7:C24, C11:C29, C13:C17, C13:C29, C17:C24

SMILES: COCCOC(=O)CCc1ccccc1

Atoms in the order of the SMILES: C30, O31, C20, C18, O6, C15, O25, C16, C1, C29, C11, C7, C24, C17, C13